Conformers of CC(C)(C)C(=O)/C=C\[C@H](O)c1cccs1 (calculated, gas phase, atoms numbered as in the SMILES, hydrogens last, ±0.1 kcal/mol):

conformer	shape	relative energy (kcal/mol)
1	C1-C2-C5-O6 8°; C2-C5-C7-C8 149°; C7-C8-C9-O10 66°; C8-C9-O10-H28 -61°; C8-C9-C11-C12 -28°; hydrogen bond O10-H···O6 1.85 Å	0.00
2	C1-C2-C5-O6 -8°; C2-C5-C7-C8 -159°; C7-C8-C9-O10 -76°; C8-C9-O10-H28 68°; C8-C9-C11-C12 -95°; hydrogen bond O10-H···O6 1.99 Å	0.13
3	C1-C2-C5-O6 111°; C2-C5-C7-C8 -156°; C7-C8-C9-O10 -77°; C8-C9-O10-H28 70°; C8-C9-C11-C12 117°; hydrogen bond O10-H···O6 1.99 Å	0.20
4	C1-C2-C5-O6 -116°; C2-C5-C7-C8 166°; C7-C8-C9-O10 -147°; C8-C9-O10-H28 -175°; C8-C9-C11-C12 -98°	0.53
5	C1-C2-C5-O6 5°; C2-C5-C7-C8 171°; C7-C8-C9-O10 -149°; C8-C9-O10-H28 -175°; C8-C9-C11-C12 -101°	0.53